Electron affinities of radicals (calculated, gas phase, 298.15 K, machine-learned potential, ±0.5 kcal/mol):

radical,anion,electron affinity (kcal/mol)
NC(=O)[C]1CCOCC1,NC(=O)[C-]1CCOCC1,34.3
[NH]C(=O)C1CCOCC1,[NH-]C(=O)C1CCOCC1,69.5